## Conformers of CC/C=C\c1ccc(Cl)cc1 (computed, gas phase, atoms numbered as in the SMILES, hydrogens last, ±0.1 kcal/mol)

conformer	shape	ΔE (kcal/mol)
1	C1-C2-C3-C4 137°; C3-C4-C5-C6 -143°	0.00
2	C1-C2-C3-C4 0°; C3-C4-C5-C6 -91°	4.03